# Computed electron affinities of radicals (isolated molecules, 298.15 K, machine-learned potential, ±0.6 kcal/mol)

| radical | anion | electron affinity (kcal/mol) |
| --- | --- | --- |
| [CH2]C(=O)NCOC(=O)c1cccc(C(C)C)c1 | [CH2-]C(=O)NCOC(=O)c1cccc(C(C)C)c1 | 43.5 |
| CC(=O)[N]COC(=O)c1cccc(C(C)C)c1 | CC(=O)[N-]COC(=O)c1cccc(C(C)C)c1 | 72.2 |